Calculated interaction energies (isolated molecules, molecules kept rigid in the shapes that they have in contact, zero with the same shapes far apart, from a machine-learned potential, ±0.1 kcal/mol)

**C/C=C/CBr and c1cnc[nH]1, Br···H**

distance (Å): energy (kcal/mol)
2.26: -4.3
2.46: -6.9
2.66: -7.5
2.86: -7.1
3.06: -6.4
3.36: -5.2
3.66: -4.0
4.16: -2.6
4.66: -1.7
5.66: -0.8
6.66: -0.4
8.66: -0.1

**OC=O and C1=CCC=C1, H···C**

1.90: -2.5
2.10: -5.5
2.30: -6.1
2.50: -5.8
2.70: -5.0
3.00: -3.8
3.30: -2.8
3.80: -1.7
4.30: -1.0
5.30: -0.4
6.30: -0.2
8.30: -0.1

**CN(C)C and Oc1ccccn1, N···H**

1.31: -3.1
1.51: -11.7
1.71: -13.6
1.91: -12.7
2.11: -10.8
2.41: -7.8
2.71: -5.5
3.21: -2.9
3.71: -1.6
4.71: -0.5
5.71: -0.2
7.71: 0.0

**C[S@@](=O)C(Cl)Cl and c1cnc[nH]1, H···N**

1.79: -6.6
1.99: -10.1
2.19: -11.0
2.39: -10.5
2.59: -9.4
2.89: -7.6
3.19: -5.9
3.69: -3.9
4.19: -2.6
5.19: -1.2
6.19: -0.7
8.19: -0.3

**CC(=O)CCl and C#N, Cl···C**

3.09: -4.3
3.29: -5.7
3.49: -6.0
3.69: -5.8
3.89: -5.3
4.19: -4.5
4.49: -3.7
4.99: -2.7
5.49: -1.9
6.49: -1.0
7.49: -0.6
9.49: -0.3

**[C-]#[N+]C[SiH3] and CO, C···H**

1.75: -2.4
1.95: -4.8
2.15: -5.4
2.35: -5.1
2.55: -4.5
2.85: -3.5
3.15: -2.7
3.65: -1.8
4.15: -1.2
5.15: -0.6
6.15: -0.3
8.15: -0.2